A relaxed molecule: calculated positions (Å); atoms in the order of the SMILES, hydrogens last

O=C(OC[SiH3])OCc1ccccc1

25
O=C(OC[SiH3])OCc1ccccc1
O -0.398 -0.775 -1.722
C -1.103 -0.102 -1.018
O -1.643 1.072 -1.352
C -1.323 1.513 -2.686
Si -2.129 3.197 -2.922
O -1.497 -0.392 0.220
C -0.936 -1.607 0.765
C 0.413 -1.364 1.373
C 0.507 -0.835 2.659
C 1.750 -0.590 3.230
C 2.910 -0.876 2.515
C 2.821 -1.405 1.233
C 1.577 -1.646 0.661
H -1.688 0.783 -3.409
H -0.240 1.563 -2.802
H -1.550 4.166 -1.975
H -1.862 3.632 -4.306
H -3.582 3.091 -2.704
H -1.655 -1.909 1.522
H -0.890 -2.357 -0.020
H -0.397 -0.617 3.213
H 1.815 -0.182 4.228
H 3.877 -0.690 2.960
H 3.722 -1.629 0.678
H 1.501 -2.042 -0.342